**Isomers of C4H6ClN (computed, gas phase, 298.15 K, ±0.007 eV)**

isomer: ΔH relative to the lowest isomer listed (eV)
- C=C[C@H]1N[C@@H]1Cl: 0.000
- C=C[C@H]1N[C@H]1Cl: 0.036